Calculated enthalpies of isomers of C14H18ClN5O4 (isolated molecules, 298.15 K, from a machine-learned potential, ±1.4 kJ/mol)

isomer: relative enthalpy (kJ/mol)
CC(C)N1[C@@H](C(=O)O)C[C@@H]1/C=C(/C(N)=O)c1cnc(NO)c(Cl)n1: 23.6
CC(C)N1[C@@H](C(=O)O)C[C@@H]1/C=C(\C(N)=O)c1cnc(NO)c(Cl)n1: 16.0
CC(C)N1[C@@H](/C=C(/C(N)=O)c2cnc(NO)c(Cl)n2)C[C@H]1C(=O)O: 9.9
CC(C)N1[C@@H](/C=C(\C(N)=O)c2cnc(NO)c(Cl)n2)C[C@H]1C(=O)O: 0.0